## Conformers (calculated, gas phase, atoms numbered as in the SMILES, hydrogens last, machine-learned potential, ±0.4 kJ/mol)

### COc1nc(NC(C)=O)c(F)c(P(C)C)c1C(=O)O

conformer: shape | relative energy (kJ/mol)
- 1: C1-O2-C3-N4 -1°; N4-C5-N6-C7 -6°; C5-N6-C7-C8 -1°; C10-C12-P13-C14 18°; C12-C16-C17-O18 -55° | 0.0
- 2: C1-O2-C3-N4 2°; N4-C5-N6-C7 -1°; C5-N6-C7-C8 -1°; C10-C12-P13-C14 -53°; C12-C16-C17-O18 -90° | 0.4
- 3: C1-O2-C3-N4 1°; N4-C5-N6-C7 1°; C5-N6-C7-C8 1°; C10-C12-P13-C14 -154°; C12-C16-C17-O18 65° | 5.6
- 4: C1-O2-C3-N4 1°; N4-C5-N6-C7 0°; C5-N6-C7-C8 1°; C10-C12-P13-C14 -136°; C12-C16-C17-O18 -125° | 6.7
- 5: C1-O2-C3-N4 -1°; N4-C5-N6-C7 2°; C5-N6-C7-C8 178°; C10-C12-P13-C14 53°; C12-C16-C17-O18 89° | 11.9

### COc1nc(NCc2ncc(O)cn2)n(C(=O)OC(F)(F)F)n1

- 1: C1-O2-C3-N4 -180°; N4-C5-N6-C7 0°; C5-N6-C7-C8 -178°; N6-C7-C8-N9 -180°; C10-C11-O12-H31 0°; hydrogen bond N6-H···O17 2.11 Å | 0.0
- 2: C1-O2-C3-N4 -179°; N4-C5-N6-C7 -19°; C5-N6-C7-C8 -70°; N6-C7-C8-N9 175°; C10-C11-O12-H31 -179°; hydrogen bond N6-H···O17 2.06 Å | 2.1
- 3: C1-O2-C3-N4 -180°; N4-C5-N6-C7 -19°; C5-N6-C7-C8 -72°; N6-C7-C8-N9 178°; C10-C11-O12-H31 -1°; hydrogen bond N6-H···O17 2.05 Å | 2.5
- 4: C1-O2-C3-N4 0°; N4-C5-N6-C7 0°; C5-N6-C7-C8 -179°; N6-C7-C8-N9 179°; C10-C11-O12-H31 180°; hydrogen bond N6-H···O17 2.09 Å | 6.7
- 5: C1-O2-C3-N4 1°; N4-C5-N6-C7 19°; C5-N6-C7-C8 68°; N6-C7-C8-N9 -170°; C10-C11-O12-H31 180°; hydrogen bond N6-H···O17 2.05 Å | 9.2

### COc1nc(NN)c(Br)c(S(=O)(=O)CC(N)=O)c1Cl

- 1: C1-O2-C3-N4 0°; N4-C5-N6-N7 -13°; C5-N6-N7-H24 78°; C8-C10-S11-O12 1°; C10-S11-C14-C15 53°; hydrogen bond N16-H···O12 2.13 Å | 0.0
- 2: C1-O2-C3-N4 0°; N4-C5-N6-N7 13°; C5-N6-N7-H24 -76°; C8-C10-S11-O12 -179°; C10-S11-C14-C15 51°; hydrogen bond N16-H···O12 2.14 Å | 0.9
- 3: C1-O2-C3-N4 0°; N4-C5-N6-N7 11°; C5-N6-N7-H24 41°; C8-C10-S11-O12 4°; C10-S11-C14-C15 -177°; hydrogen bond N16-H···O13 2.10 Å | 5.9
- 4: C1-O2-C3-N4 1°; N4-C5-N6-N7 11°; C5-N6-N7-H24 40°; C8-C10-S11-O12 -134°; C10-S11-C14-C15 176°; hydrogen bond N16-H···O12 2.09 Å | 5.9

### COc1nc(NO)oc1OC

- 1: C1-O2-C3-N4 -7°; N4-C5-N6-O7 -127°; C5-N6-O7-H16 -118°; O8-C9-O10-C11 -83° | 0.0
- 2: C1-O2-C3-N4 -56°; N4-C5-N6-O7 -125°; C5-N6-O7-H16 -117°; O8-C9-O10-C11 179° | 1.4
- 3: C1-O2-C3-N4 -177°; N4-C5-N6-O7 -130°; C5-N6-O7-H16 -118°; O8-C9-O10-C11 -74° | 2.0
- 4: C1-O2-C3-N4 -44°; N4-C5-N6-O7 -42°; C5-N6-O7-H16 107°; O8-C9-O10-C11 152° | 8.3

### COc1nc(O)cc(C)c1P(C)C

- 1: C1-O2-C3-N4 0°; N4-C5-O6-H17 0°; C8-C10-P11-C12 -128° | 0.0
- 2: C1-O2-C3-N4 0°; N4-C5-O6-H17 180°; C8-C10-P11-C12 -128° | 15.1

### COc1nc(O)cnc1OC(=O)[C@H]1CC[C@H](C=O)[C@@H]1B(O)O

- 1: C1-O2-C3-N4 -2°; N4-C5-O6-H26 0°; N8-C9-O10-C11 112°; C9-O10-C11-O12 -6°; O10-C11-C13-C14 54°; hydrogen bond O21-H···O12 1.86 Å | 0.0
- 2: C1-O2-C3-N4 -4°; N4-C5-O6-H26 1°; N8-C9-O10-C11 109°; C9-O10-C11-O12 -3°; O10-C11-C13-C14 -59° | 16.5
- 3: C1-O2-C3-N4 -3°; N4-C5-O6-H26 1°; N8-C9-O10-C11 85°; C9-O10-C11-O12 16°; O10-C11-C13-C14 -64°; hydrogen bond O21-H···O18 1.85 Å; hydrogen bond O22-H···N8 2.13 Å | 19.0
- 4: C1-O2-C3-N4 4°; N4-C5-O6-H26 -1°; N8-C9-O10-C11 -112°; C9-O10-C11-O12 7°; O10-C11-C13-C14 64° | 33.7
- 5: C1-O2-C3-N4 3°; N4-C5-O6-H26 4°; N8-C9-O10-C11 -72°; C9-O10-C11-O12 172°; O10-C11-C13-C14 173° | 41.6